Conformers (computed, isolated molecules, atoms numbered as in the SMILES, hydrogens last, machine-learned potential, ±0.4 kJ/mol)

**C=COc1ccc(OC)c(CC(F)(F)F)c1**

{"conformer": "1", "shape": "C1-C2-O3-C4 -2°; C2-O3-C4-C5 105°; C6-C7-O8-C9 -1°; C7-C10-C11-C12 -94°; C10-C11-C12-F13 178°", "delta_e_kj_per_mol": 0.00}
{"conformer": "2", "shape": "C1-C2-O3-C4 154°; C2-O3-C4-C5 149°; C6-C7-O8-C9 -2°; C7-C10-C11-C12 -96°; C10-C11-C12-F13 57°", "delta_e_kj_per_mol": 0.40}
{"conformer": "3", "shape": "C1-C2-O3-C4 3°; C2-O3-C4-C5 -99°; C6-C7-O8-C9 -2°; C7-C10-C11-C12 -94°; C10-C11-C12-F13 178°", "delta_e_kj_per_mol": 0.78}
{"conformer": "4", "shape": "C1-C2-O3-C4 -153°; C2-O3-C4-C5 32°; C6-C7-O8-C9 -2°; C7-C10-C11-C12 -94°; C10-C11-C12-F13 58°", "delta_e_kj_per_mol": 0.85}
{"conformer": "5", "shape": "C1-C2-O3-C4 153°; C2-O3-C4-C5 -31°; C6-C7-O8-C9 -1°; C7-C10-C11-C12 -94°; C10-C11-C12-F13 -64°", "delta_e_kj_per_mol": 1.18}

**C=COc1cccc(N[C@H](CCO)NN[C@@H]2CCCN2)c1**

{"conformer": "1", "shape": "C1-C2-O3-C4 152°; C2-O3-C4-C5 -28°; C7-C8-N9-C10 159°; C8-N9-C10-C11 -74°; N9-C10-C11-C12 -174°", "delta_e_kj_per_mol": 0.00}
{"conformer": "2", "shape": "C1-C2-O3-C4 152°; C2-O3-C4-C5 -27°; C7-C8-N9-C10 45°; C8-N9-C10-C11 -141°; N9-C10-C11-C12 170°", "delta_e_kj_per_mol": 1.43}
{"conformer": "3", "shape": "C1-C2-O3-C4 -153°; C2-O3-C4-C5 27°; C7-C8-N9-C10 -166°; C8-N9-C10-C11 -85°; N9-C10-C11-C12 168°", "delta_e_kj_per_mol": 3.26}
{"conformer": "4", "shape": "C1-C2-O3-C4 152°; C2-O3-C4-C5 -27°; C7-C8-N9-C10 154°; C8-N9-C10-C11 -75°; N9-C10-C11-C12 174°", "delta_e_kj_per_mol": 4.03}
{"conformer": "5", "shape": "C1-C2-O3-C4 -154°; C2-O3-C4-C5 28°; C7-C8-N9-C10 -168°; C8-N9-C10-C11 -171°; N9-C10-C11-C12 -65°", "delta_e_kj_per_mol": 12.66}

**C=COc1cccnc1**

{"conformer": "1", "shape": "C1-C2-O3-C4 -153°; C2-O3-C4-C5 -154°", "delta_e_kj_per_mol": 0.00}
{"conformer": "2", "shape": "C1-C2-O3-C4 -152°; C2-O3-C4-C5 28°", "delta_e_kj_per_mol": 0.10}
{"conformer": "3", "shape": "C1-C2-O3-C4 2°; C2-O3-C4-C5 89°", "delta_e_kj_per_mol": 1.01}

**C=COc1nccc(OC[Si@](C)(CC)CC(=O)c2nnns2)n1**

{"conformer": "1", "shape": "C1-C2-O3-C4 -158°; C2-O3-C4-N5 7°; C7-C8-O9-C10 -177°; C8-O9-C10-Si11 -70°; O9-C10-Si11-C12 -19°", "delta_e_kj_per_mol": 0.00}
{"conformer": "2", "shape": "C1-C2-O3-C4 -179°; C2-O3-C4-N5 1°; C7-C8-O9-C10 -177°; C8-O9-C10-Si11 -71°; O9-C10-Si11-C12 -6°", "delta_e_kj_per_mol": 0.41}
{"conformer": "3", "shape": "C1-C2-O3-C4 -178°; C2-O3-C4-N5 1°; C7-C8-O9-C10 180°; C8-O9-C10-Si11 -89°; O9-C10-Si11-C12 60°", "delta_e_kj_per_mol": 6.53}
{"conformer": "4", "shape": "C1-C2-O3-C4 -179°; C2-O3-C4-N5 -1°; C7-C8-O9-C10 -179°; C8-O9-C10-Si11 -175°; O9-C10-Si11-C12 66°", "delta_e_kj_per_mol": 7.44}
{"conformer": "5", "shape": "C1-C2-O3-C4 175°; C2-O3-C4-N5 177°; C7-C8-O9-C10 -180°; C8-O9-C10-Si11 180°; O9-C10-Si11-C12 62°", "delta_e_kj_per_mol": 11.31}

**C=CSC#Cc1ncnnc1OC**

{"conformer": "1", "shape": "C1-C2-S3-C4 -165°; N10-C11-O12-C13 0°", "delta_e_kj_per_mol": 0.00}
{"conformer": "2", "shape": "C1-C2-S3-C4 155°; N10-C11-O12-C13 1°", "delta_e_kj_per_mol": 0.02}
{"conformer": "3", "shape": "C1-C2-S3-C4 -180°; N10-C11-O12-C13 0°", "delta_e_kj_per_mol": 0.15}
{"conformer": "4", "shape": "C1-C2-S3-C4 -180°; N10-C11-O12-C13 0°", "delta_e_kj_per_mol": 0.16}

**C=CS[C@](F)(Sc1nncn1C(=O)O)[C@H]1CC[C@H](C(F)(F)F)C1**

{"conformer": "1", "shape": "C1-C2-S3-C4 149°; C2-S3-C4-F5 52°; S3-C4-S6-C7 176°; C4-S6-C7-N8 4°; C10-N11-C12-O13 178°", "delta_e_kj_per_mol": 0.00}
{"conformer": "2", "shape": "C1-C2-S3-C4 162°; C2-S3-C4-F5 58°; S3-C4-S6-C7 169°; C4-S6-C7-N8 95°; C10-N11-C12-O13 172°", "delta_e_kj_per_mol": 1.01}
{"conformer": "3", "shape": "C1-C2-S3-C4 150°; C2-S3-C4-F5 56°; S3-C4-S6-C7 -64°; C4-S6-C7-N8 -15°; C10-N11-C12-O13 -173°", "delta_e_kj_per_mol": 4.32}
{"conformer": "4", "shape": "C1-C2-S3-C4 -156°; C2-S3-C4-F5 49°; S3-C4-S6-C7 174°; C4-S6-C7-N8 95°; C10-N11-C12-O13 -10°", "delta_e_kj_per_mol": 4.99}
{"conformer": "5", "shape": "C1-C2-S3-C4 149°; C2-S3-C4-F5 51°; S3-C4-S6-C7 175°; C4-S6-C7-N8 6°; C10-N11-C12-O13 -3°", "delta_e_kj_per_mol": 6.05}